Computed reaction enthalpies from bond strengths (isolated molecules, 298.15 K, bond dissociation enthalpies in kcal/mol, ±0.5 kcal/mol)

Cc1nncc(CO)n1 + ammonia, N → methylamine, CN + OCc1cnncn1; broken C-C in Cc1nncc(CO)n1 105.2, N-H in ammonia, N 107.2; formed C-N in methylamine, CN 84.2, C-H in OCc1cnncn1 110.6; ΔH 212.4 - 194.8 = 17.6 kcal/mol